Computed positions (Å), a relaxed molecule. Atoms in the order of the SMILES, hydrogens last

atom,x (Å),y (Å),z (Å)
O1,-0.825,1.429,3.041
C2,-1.147,0.082,2.682
C3,-0.875,-0.107,1.201
C4,-1.722,0.841,0.352
O5,-1.275,2.185,0.393
C6,0.623,0.014,0.891
C7,0.944,-0.338,-0.535
C8,1.168,-1.664,-0.904
C9,1.416,-2.013,-2.227
C10,1.439,-1.016,-3.192
Cl11,1.737,-1.439,-4.846
C12,1.226,0.313,-2.853
C13,0.978,0.644,-1.526
H14,-1.029,1.558,3.968
H15,-2.203,-0.118,2.890
H16,-0.541,-0.616,3.267
H17,-1.197,-1.125,0.958
H18,-2.767,0.769,0.673
H19,-1.676,0.539,-0.693
H20,-1.174,2.410,1.323
H21,0.948,1.030,1.105
H22,1.170,-0.653,1.562
H23,1.152,-2.439,-0.148
H24,1.590,-3.040,-2.509
H25,1.249,1.074,-3.620
H26,0.792,1.674,-1.254

SMILES: OCC(CO)Cc1ccc(Cl)cc1